**Geometry, calculated (gas phase, Å, at the energy minimum)**

27
C11H12O4
C 0.4744 -0.9800 2.3193
C -0.7115 2.3815 -0.8498
C 0.3634 0.9026 -2.9348
H 0.8848 -1.0422 0.2160
O -1.2719 0.4579 0.3444
H -1.1428 2.9362 -0.0287
C -0.1704 0.2384 -1.8301
H 0.5305 1.1026 1.9185
C -0.7098 0.9884 -0.7889
H 0.7817 0.3177 -3.7416
C -0.1791 3.0243 -1.9555
O -0.0528 -3.7503 1.7376
C 0.1592 -1.4560 0.9146
O 0.2683 -3.4005 -0.4309
H -0.1900 4.1041 -1.9986
H -0.0851 -3.1855 2.5380
H -1.5375 -1.4485 -0.4212
H -0.1494 -0.8413 -1.8055
H 1.2289 0.6246 3.4975
C 1.1248 0.3600 2.4504
C 0.3636 2.2872 -3.0061
C -1.2387 -0.9430 0.4971
O 0.1865 -1.6561 3.2929
H -1.9640 -1.1725 1.2756
H 0.7806 2.7890 -3.8666
C 0.1516 -2.9671 0.6844
H 2.1045 0.3285 1.9718
SMILES: CC(=O)[C@H](COc1ccccc1)C(=O)O